Enthalpies of isomers of C14H22N2O5S (calculated, gas phase, 298.15 K, ±4 kJ/mol)

isomer: ΔH relative to the lowest isomer listed (kJ/mol)
C#C[C@H]1CO[C@H](S(N)(=O)=O)[C@@H](N(C)/C=C/[C@@]2(O)CCOC2)C1: 306.2
COC(=O)[C@]1(C(=O)[C@H]2C[C@H](C)CC[C@H]([N+](=O)[O-])N2)CCSC1: 196.9
COC(=O)c1c(N(CCO)CC(C)C)cccc1S(N)(=O)=O: 0.0